Computed conformers (gas phase, atoms numbered as in the SMILES, hydrogens last, ±0.4 kJ/mol):

CC(=O)N1CCN(Cl)CC1

| conformer | shape | relative energy (kJ/mol) |
| --- | --- | --- |
| 1 | C1-C2-N4-C5 -1° | 0.00 |
| 2 | C1-C2-N4-C5 176° | 26.66 |
| 3 | C1-C2-N4-C5 174° | 27.63 |

CC(=O)N1CCN(O)CC1

| conformer | shape | relative energy (kJ/mol) |
| --- | --- | --- |
| 1 | C1-C2-N4-C5 -4°; C6-N7-O8-H18 -122° | 0.00 |
| 2 | C1-C2-N4-C5 -7°; C6-N7-O8-H18 123° | 4.75 |
| 3 | C1-C2-N4-C5 2°; C6-N7-O8-H18 -118° | 24.35 |

CC(=O)N1CCN(c2ccccc2)CC1

| conformer | shape | relative energy (kJ/mol) |
| --- | --- | --- |
| 1 | C1-C2-N4-C5 -7°; C6-N7-C8-C9 -59° | 0.00 |
| 2 | C1-C2-N4-C5 -1°; C6-N7-C8-C9 -175° | 14.59 |
| 3 | C1-C2-N4-C5 178°; C6-N7-C8-C9 -155° | 19.74 |
| 4 | C1-C2-N4-C5 0°; C6-N7-C8-C9 -159° | 21.62 |

CC(=O)NN1CCN(C(C)(C)C)CC1

| conformer | shape | relative energy (kJ/mol) |
| --- | --- | --- |
| 1 | C1-C2-N4-N5 -2°; C2-N4-N5-C6 -116°; C7-N8-C9-C10 -58°; N4 on N5 equatorial; C9 on N8 equatorial | 0.00 |
| 2 | C1-C2-N4-N5 -177°; C2-N4-N5-C6 -65°; C7-N8-C9-C10 -64°; N4 on N5 equatorial; C9 on N8 equatorial | 4.96 |
| 3 | C1-C2-N4-N5 -1°; C2-N4-N5-C6 -118°; C7-N8-C9-C10 58°; N4 on N5 axial; C9 on N8 equatorial | 9.89 |
| 4 | C1-C2-N4-N5 -172°; C2-N4-N5-C6 -152°; C7-N8-C9-C10 -174°; N4 on N5 equatorial; C9 on N8 equatorial | 9.94 |

CC(=O)NN1CCN(C(C)C)CC1

| conformer | shape | relative energy (kJ/mol) |
| --- | --- | --- |
| 1 | C1-C2-N4-N5 -1°; C2-N4-N5-C6 -118°; C7-N8-C9-C10 -71°; N4 on N5 equatorial; C9 on N8 equatorial | 0.00 |
| 2 | C1-C2-N4-N5 -179°; C2-N4-N5-C6 63°; C7-N8-C9-C10 72°; N4 on N5 equatorial; C9 on N8 equatorial | 4.71 |
| 3 | C1-C2-N4-N5 173°; C2-N4-N5-C6 -84°; C7-N8-C9-C10 70°; N4 on N5 equatorial; C9 on N8 equatorial | 9.80 |
| 4 | C1-C2-N4-N5 -175°; C2-N4-N5-C6 -152°; C7-N8-C9-C10 -178°; N4 on N5 equatorial; C9 on N8 equatorial | 11.16 |
| 5 | C1-C2-N4-N5 180°; C2-N4-N5-C6 -67°; C7-N8-C9-C10 70°; N4 on N5 axial; C9 on N8 equatorial | 23.66 |

CC(=O)NN1CCN(CN)CC1

| conformer | shape | relative energy (kJ/mol) |
| --- | --- | --- |
| 1 | C1-C2-N4-N5 -1°; C2-N4-N5-C6 -121°; C7-N8-C9-N10 -70°; N8-C9-N10-H23 72°; N4 on N5 equatorial; C9 on N8 equatorial | 0.00 |
| 2 | C1-C2-N4-N5 1°; C2-N4-N5-C6 -119°; C7-N8-C9-N10 63°; N8-C9-N10-H23 60°; N4 on N5 equatorial; C9 on N8 equatorial | 1.06 |
| 3 | C1-C2-N4-N5 -179°; C2-N4-N5-C6 62°; C7-N8-C9-N10 -70°; N8-C9-N10-H23 71°; N4 on N5 equatorial; C9 on N8 equatorial | 3.11 |
| 4 | C1-C2-N4-N5 -3°; C2-N4-N5-C6 -116°; C7-N8-C9-N10 61°; N8-C9-N10-H23 -151°; N4 on N5 equatorial; C9 on N8 equatorial | 4.25 |
| 5 | C1-C2-N4-N5 177°; C2-N4-N5-C6 64°; C7-N8-C9-N10 -170°; N8-C9-N10-H23 -172°; N4 on N5 equatorial; C9 on N8 equatorial | 5.11 |